# Conformers (calculated, gas phase, atoms numbered as in the SMILES, hydrogens last, from a machine-learned potential, ±0.004 eV)

## BrCCCC1CC1

{"conformer": "1", "shape": "Br1-C2-C3-C4 -65°; C2-C3-C4-C5 -61°; C3-C4-C5-C6 161°", "delta_e_ev": 0.000}
{"conformer": "2", "shape": "Br1-C2-C3-C4 -67°; C2-C3-C4-C5 -179°; C3-C4-C5-C6 -155°", "delta_e_ev": 0.016}
{"conformer": "3", "shape": "Br1-C2-C3-C4 -61°; C2-C3-C4-C5 -57°; C3-C4-C5-C6 -79°", "delta_e_ev": 0.020}
{"conformer": "4", "shape": "Br1-C2-C3-C4 67°; C2-C3-C4-C5 178°; C3-C4-C5-C6 -81°", "delta_e_ev": 0.023}
{"conformer": "5", "shape": "Br1-C2-C3-C4 -180°; C2-C3-C4-C5 180°; C3-C4-C5-C6 84°", "delta_e_ev": 0.028}

## OCCOCOCC(F)(F)F

{"conformer": "1", "shape": "H12-O1-C2-C3 -54°; O1-C2-C3-O4 63°; C2-C3-O4-C5 -168°; C3-O4-C5-O6 -66°; O4-C5-O6-C7 -67°", "delta_e_ev": 0.000}
{"conformer": "2", "shape": "H12-O1-C2-C3 -54°; O1-C2-C3-O4 61°; C2-C3-O4-C5 179°; C3-O4-C5-O6 -71°; O4-C5-O6-C7 -67°", "delta_e_ev": 0.011}
{"conformer": "3", "shape": "H12-O1-C2-C3 157°; O1-C2-C3-O4 -59°; C2-C3-O4-C5 -69°; C3-O4-C5-O6 78°; O4-C5-O6-C7 61°", "delta_e_ev": 0.064}
{"conformer": "4", "shape": "H12-O1-C2-C3 -51°; O1-C2-C3-O4 66°; C2-C3-O4-C5 -178°; C3-O4-C5-O6 70°; O4-C5-O6-C7 82°", "delta_e_ev": 0.065}
{"conformer": "5", "shape": "H12-O1-C2-C3 -70°; O1-C2-C3-O4 -179°; C2-C3-O4-C5 178°; C3-O4-C5-O6 67°; O4-C5-O6-C7 65°", "delta_e_ev": 0.106}